## Effects of one substituent (computed, gas phase, 298.15 K, ±3 kJ/mol)

### Bond dissociation enthalpy

{"substituent": "formyl", "molecule": "CP(C)CN(C=O)CC=O", "product": "CP(C)CN([CH]C=O)C=O + [H]", "bond_dissociation_enthalpy_kj_per_mol": 345}
{"substituent": "cyano", "molecule": "CP(C)CN(C=O)CC#N", "product": "CP(C)CN([CH]C#N)C=O + [H]", "bond_dissociation_enthalpy_kj_per_mol": 356}
{"substituent": "4-methylphenyl", "molecule": "Cc1ccc(CN(C=O)CP(C)C)cc1", "product": "Cc1ccc([CH]N(C=O)CP(C)C)cc1 + [H]", "bond_dissociation_enthalpy_kj_per_mol": 361}
{"substituent": "dimethylamino", "molecule": "CN(C)CN(C=O)CP(C)C", "product": "CN(C)[CH]N(C=O)CP(C)C + [H]", "bond_dissociation_enthalpy_kj_per_mol": 389}
{"substituent": "H", "molecule": "CN(C=O)CP(C)C", "product": "[CH2]N(C=O)CP(C)C + [H]", "bond_dissociation_enthalpy_kj_per_mol": 392}
{"substituent": "carboxymethyl", "molecule": "CP(C)CN(C=O)CCC(=O)O", "product": "CP(C)CN([CH]CC(=O)O)C=O + [H]", "bond_dissociation_enthalpy_kj_per_mol": 397}

{"substituent": "fluoro", "molecule": "O=C(Cc1ccccc1)c1cccc(F)c1", "product": "O=C([CH]c1ccccc1)c1cccc(F)c1 + [H]", "bond_dissociation_enthalpy_kj_per_mol": 351}
{"substituent": "bromo", "molecule": "O=C(Cc1ccccc1)c1cccc(Br)c1", "product": "O=C([CH]c1ccccc1)c1cccc(Br)c1 + [H]", "bond_dissociation_enthalpy_kj_per_mol": 352}
{"substituent": "nitro", "molecule": "O=C(Cc1ccccc1)c1cccc([N+](=O)[O-])c1", "product": "O=C([CH]c1ccccc1)c1cccc([N+](=O)[O-])c1 + [H]", "bond_dissociation_enthalpy_kj_per_mol": 352}
{"substituent": "acetyl", "molecule": "CC(=O)c1cccc(C(=O)Cc2ccccc2)c1", "product": "CC(=O)c1cccc(C(=O)[CH]c2ccccc2)c1 + [H]", "bond_dissociation_enthalpy_kj_per_mol": 352}
{"substituent": "ethyl", "molecule": "CCc1cccc(C(=O)Cc2ccccc2)c1", "product": "CCc1cccc(C(=O)[CH]c2ccccc2)c1 + [H]", "bond_dissociation_enthalpy_kj_per_mol": 353}
{"substituent": "isopropyl", "molecule": "CC(C)c1cccc(C(=O)Cc2ccccc2)c1", "product": "CC(C)c1cccc(C(=O)[CH]c2ccccc2)c1 + [H]", "bond_dissociation_enthalpy_kj_per_mol": 354}
{"substituent": "aminomethyl", "molecule": "NCc1cccc(C(=O)Cc2ccccc2)c1", "product": "NCc1cccc(C(=O)[CH]c2ccccc2)c1 + [H]", "bond_dissociation_enthalpy_kj_per_mol": 356}
{"substituent": "cyclopropyl", "molecule": "O=C(Cc1ccccc1)c1cccc(C2CC2)c1", "product": "O=C([CH]c1ccccc1)c1cccc(C2CC2)c1 + [H]", "bond_dissociation_enthalpy_kj_per_mol": 357}

### Deprotonation enthalpy

{"substituent": "carbamoyl", "molecule": "COC(=O)COC(=O)c1cccc(C(N)=O)c1", "product": "COC(=O)[CH-]OC(=O)c1cccc(C(N)=O)c1", "deprotonation_enthalpy_kj_per_mol": 1493}
{"substituent": "chloro", "molecule": "COC(=O)COC(=O)c1cccc(Cl)c1", "product": "COC(=O)[CH-]OC(=O)c1cccc(Cl)c1", "deprotonation_enthalpy_kj_per_mol": 1503}
{"substituent": "mercapto", "molecule": "COC(=O)COC(=O)c1cccc(S)c1", "product": "COC(=O)[CH-]OC(=O)c1cccc(S)c1", "deprotonation_enthalpy_kj_per_mol": 1507}
{"substituent": "methoxycarbonyl", "molecule": "COC(=O)COC(=O)c1cccc(C(=O)OC)c1", "product": "COC(=O)[CH-]OC(=O)c1cccc(C(=O)OC)c1", "deprotonation_enthalpy_kj_per_mol": 1508}
{"substituent": "hydroxy", "molecule": "COC(=O)COC(=O)c1cccc(O)c1", "product": "COC(=O)[CH-]OC(=O)c1cccc(O)c1", "deprotonation_enthalpy_kj_per_mol": 1508}
{"substituent": "aminomethyl", "molecule": "COC(=O)COC(=O)c1cccc(CN)c1", "product": "COC(=O)[CH-]OC(=O)c1cccc(CN)c1", "deprotonation_enthalpy_kj_per_mol": 1512}
{"substituent": "ethyl", "molecule": "CCc1cccc(C(=O)OCC(=O)OC)c1", "product": "CCc1cccc(C(=O)O[CH-]C(=O)OC)c1", "deprotonation_enthalpy_kj_per_mol": 1517}
{"substituent": "cyclopropyl", "molecule": "COC(=O)COC(=O)c1cccc(C2CC2)c1", "product": "COC(=O)[CH-]OC(=O)c1cccc(C2CC2)c1", "deprotonation_enthalpy_kj_per_mol": 1519}